**Geometry, computed (isolated molecules, Å, at the energy minimum)**

22
C8H12OSi
H -1.656 3.245 -2.144
C -0.312 -1.176 -1.338
H 2.701 -2.149 -1.422
C -0.537 2.816 -0.217
H -1.439 0.015 2.185
H 0.688 1.320 2.589
C 0.608 -0.831 -0.208
Si 2.050 -2.052 -0.099
O -0.026 -0.883 1.067
H 3.031 -1.574 0.894
C 0.079 1.434 1.701
C 0.188 2.562 0.985
H 1.027 0.170 -0.382
C -1.498 -1.765 -1.197
H -2.105 -2.006 -2.057
H 0.862 3.343 1.313
H -1.436 0.528 0.487
C -0.803 0.281 1.342
C -1.129 3.047 -1.245
H 1.528 -3.372 0.294
H 0.060 -0.938 -2.329
H -1.881 -2.014 -0.217

Structure: C#C/C=C\CO[C@@H]([SiH3])C=C